# Calculated conformers (isolated molecules, atoms numbered as in the SMILES, hydrogens last, ±0.4 kJ/mol)

## CO[C@H]1C[C@H](N)OC1=O

conformer,shape,ΔE (kJ/mol)
1,C1-O2-C3-C4 178°; C4-C5-N6-H17 -58°,0.00
2,C1-O2-C3-C4 167°; C4-C5-N6-H17 -174°,6.59
3,C1-O2-C3-C4 85°; C4-C5-N6-H17 -59°,10.08
4,C1-O2-C3-C4 167°; C4-C5-N6-H17 63°,12.95
5,C1-O2-C3-C4 -65°; C4-C5-N6-H17 -174°,14.55

18
CO[C@H]1C[C@H](N)OC1=O conformer 1, 0.00 kJ/mol
C -1.796 -0.654 -1.965
O -1.414 -0.486 -0.608
C -0.492 0.567 -0.420
C -0.209 0.689 1.057
C 0.872 -0.355 1.289
N 1.713 -0.055 2.385
O 1.609 -0.388 0.018
C 0.874 0.151 -0.975
O 1.257 0.237 -2.107
H -2.199 0.278 -2.367
H -0.955 -0.969 -2.583
H -2.567 -1.417 -1.974
H -0.840 1.482 -0.903
H 0.198 1.676 1.281
H -1.091 0.518 1.668
H 0.453 -1.351 1.418
H 2.166 0.840 2.268
H 2.421 -0.762 2.519

18
CO[C@H]1C[C@H](N)OC1=O conformer 2, 6.59 kJ/mol
C -1.863 0.306 2.094
O -0.940 0.982 1.252
C -0.388 0.163 0.265
C 0.330 0.985 -0.784
C 1.425 0.046 -1.279
N 1.025 -0.698 -2.426
O 1.725 -0.798 -0.123
C 0.722 -0.758 0.781
O 0.748 -1.367 1.810
H -2.257 1.052 2.778
H -1.377 -0.491 2.652
H -2.684 -0.109 1.501
H -1.164 -0.476 -0.180
H 0.769 1.848 -0.286
H -0.305 1.324 -1.596
H 2.359 0.552 -1.501
H 1.725 -1.381 -2.680
H 0.150 -1.182 -2.278

18
CO[C@H]1C[C@H](N)OC1=O conformer 3, 10.08 kJ/mol
C -0.059 -0.429 2.634
O -0.127 0.526 1.595
C 0.740 0.217 0.525
C 0.118 -0.753 -0.463
C -0.746 0.155 -1.323
N -0.977 -0.355 -2.621
O -0.004 1.421 -1.348
C 0.853 1.495 -0.308
O 1.570 2.429 -0.107
H -0.767 -0.119 3.395
H -0.327 -1.429 2.283
H 0.946 -0.461 3.063
H 1.723 -0.079 0.896
H -0.460 -1.547 0.004
H 0.890 -1.204 -1.089
H -1.700 0.374 -0.849
H -0.110 -0.499 -3.120
H -1.564 0.259 -3.166

18
CO[C@H]1C[C@H](N)OC1=O conformer 4, 12.95 kJ/mol
C 1.266 -1.737 1.858
O 0.250 -1.621 0.872
C 0.254 -0.385 0.219
C -0.623 -0.423 -1.016
C -1.087 1.022 -1.121
N -0.077 1.820 -1.781
O -1.186 1.484 0.233
C -0.391 0.736 1.041
O -0.278 0.953 2.210
H 1.118 -1.021 2.664
H 1.202 -2.749 2.246
H 2.251 -1.583 1.409
H 1.274 -0.069 -0.025
H -1.468 -1.082 -0.818
H -0.104 -0.761 -1.909
H -2.090 1.128 -1.533
H 0.055 1.500 -2.732
H -0.365 2.789 -1.819

## F/C=C/C=C/CF

conformer,shape,ΔE (kJ/mol)
1,C2-C3-C4-C5 180°; C4-C5-C6-F7 0°,0.00
2,C2-C3-C4-C5 -38°; C4-C5-C6-F7 123°,11.07

13
F/C=C/C=C/CF conformer 1, 0.00 kJ/mol
F 1.734 -3.297 0.794
C 1.597 -2.008 0.455
C 0.398 -1.436 0.367
C 0.245 -0.042 -0.000
C -0.943 0.563 -0.101
C -1.124 1.993 -0.477
F 0.093 2.611 -0.698
H 2.542 -1.520 0.269
H -0.482 -2.031 0.576
H 1.143 0.529 -0.200
H -1.856 0.012 0.095
H -1.711 2.083 -1.393
H -1.636 2.543 0.314

13
F/C=C/C=C/CF conformer 2, 11.07 kJ/mol
F -0.221 2.125 -2.922
C 0.085 1.339 -1.882
C -0.591 1.408 -0.740
C -0.299 0.535 0.396
C 0.048 -0.753 0.300
C 0.413 -1.576 1.482
F -0.421 -2.688 1.563
H 0.921 0.686 -2.082
H -1.367 2.155 -0.644
H -0.377 0.980 1.382
H 0.068 -1.246 -0.665
H 0.306 -1.009 2.405
H 1.433 -1.955 1.408

## F/C=C/C=C\CF

conformer,shape,ΔE (kJ/mol)
1,C2-C3-C4-C5 178°; C4-C5-C6-F7 130°,0.00
2,C2-C3-C4-C5 41°; C4-C5-C6-F7 139°,8.77
3,C2-C3-C4-C5 -43°; C4-C5-C6-F7 -9°,22.63

13
F/C=C/C=C\CF conformer 1, 0.00 kJ/mol
F -0.103 -1.586 3.120
C 0.070 -1.668 1.796
C -0.008 -0.592 1.016
C 0.195 -0.698 -0.418
C 0.106 0.298 -1.311
C -0.247 1.712 -1.012
F 0.687 2.556 -1.606
H 0.269 -2.676 1.461
H -0.219 0.361 1.479
H 0.437 -1.687 -0.788
H 0.286 0.079 -2.355
H -1.218 1.971 -1.434
H -0.254 1.930 0.053

13
F/C=C/C=C\CF conformer 2, 8.77 kJ/mol
F -0.402 2.287 2.067
C -0.523 1.287 1.184
C -0.146 0.049 1.488
C -0.256 -1.079 0.565
C 0.010 -1.072 -0.748
C 0.536 0.076 -1.535
F 1.484 -0.396 -2.437
H -0.977 1.606 0.257
H 0.218 -0.138 2.490
H -0.581 -2.013 1.006
H -0.135 -1.983 -1.315
H 1.017 0.818 -0.899
H -0.244 0.560 -2.124

13
F/C=C/C=C\CF conformer 3, 22.63 kJ/mol
F 1.949 -1.588 -1.994
C 1.324 -0.985 -0.972
C 1.117 0.325 -0.977
C 0.494 1.074 0.117
C -0.579 0.795 0.867
C -1.559 -0.329 0.804
F -1.425 -1.127 -0.313
H 1.033 -1.677 -0.198
H 1.514 0.893 -1.809
H 0.991 2.009 0.346
H -0.822 1.501 1.654
H -1.465 -0.968 1.685
H -2.571 0.077 0.790

## C=C(C)[SiH2]OCCN

conformer,shape,ΔE (kJ/mol)
1,C1-C2-Si4-O5 -127°; C2-Si4-O5-C6 54°; Si4-O5-C6-C7 -155°; O5-C6-C7-N8 62°; C6-C7-N8-H20 -65°,0.00
2,C1-C2-Si4-O5 -125°; C2-Si4-O5-C6 60°; Si4-O5-C6-C7 -172°; O5-C6-C7-N8 60°; C6-C7-N8-H20 -54°,2.98
3,C1-C2-Si4-O5 7°; C2-Si4-O5-C6 70°; Si4-O5-C6-C7 -162°; O5-C6-C7-N8 61°; C6-C7-N8-H20 -66°,3.03
4,C1-C2-Si4-O5 123°; C2-Si4-O5-C6 -60°; Si4-O5-C6-C7 176°; O5-C6-C7-N8 59°; C6-C7-N8-H20 63°,3.14
5,C1-C2-Si4-O5 -117°; C2-Si4-O5-C6 64°; Si4-O5-C6-C7 -102°; O5-C6-C7-N8 -56°; C6-C7-N8-H20 49°,4.13

## C=Cc1cc(NCc2cccc(O)c2)c2c(c1)[C@H]([C@H](C)CN)CC2

conformer,shape,ΔE (kJ/mol)
1,C1-C2-C3-C4 15°; C4-C5-N6-C7 -13°; C5-N6-C7-C8 -64°; N6-C7-C8-C9 171°; C11-C12-O13-H35 -176°,0.00
2,C1-C2-C3-C4 -7°; C4-C5-N6-C7 -19°; C5-N6-C7-C8 -174°; N6-C7-C8-C9 119°; C11-C12-O13-H35 180°,1.47
3,C1-C2-C3-C4 13°; C4-C5-N6-C7 -14°; C5-N6-C7-C8 -62°; N6-C7-C8-C9 -18°; C11-C12-O13-H35 1°,2.41
4,C1-C2-C3-C4 -169°; C4-C5-N6-C7 20°; C5-N6-C7-C8 173°; N6-C7-C8-C9 -116°; C11-C12-O13-H35 180°,2.59
5,C1-C2-C3-C4 2°; C4-C5-N6-C7 -16°; C5-N6-C7-C8 -171°; N6-C7-C8-C9 -76°; C11-C12-O13-H35 -179°,3.18

## C=Cc1cc(NCc2cccc(O)c2)c2c(c1)[C@H]([C@@H](C)CN)CC2

conformer,shape,ΔE (kJ/mol)
1,C1-C2-C3-C4 -177°; C4-C5-N6-C7 138°; C5-N6-C7-C8 -44°; N6-C7-C8-C9 -31°; C11-C12-O13-H35 180°,0.00
2,C1-C2-C3-C4 171°; C4-C5-N6-C7 18°; C5-N6-C7-C8 174°; N6-C7-C8-C9 -123°; C11-C12-O13-H35 -180°,0.14
3,C1-C2-C3-C4 -167°; C4-C5-N6-C7 -17°; C5-N6-C7-C8 -173°; N6-C7-C8-C9 -67°; C11-C12-O13-H35 0°,1.35
4,C1-C2-C3-C4 -174°; C4-C5-N6-C7 14°; C5-N6-C7-C8 177°; N6-C7-C8-C9 50°; C11-C12-O13-H35 -1°,4.39
5,C1-C2-C3-C4 -8°; C4-C5-N6-C7 -18°; C5-N6-C7-C8 -172°; N6-C7-C8-C9 -71°; C11-C12-O13-H35 0°,5.26